Distorted molecules, calculated positions (Å), displacements from the relaxed shape (Å), forces (eV/Å, ±0.009) and work on the way back, half of force times distance (eV). Atoms in the order of the SMILES, hydrogens last

CN(C)C(=O)CCC(=O)[SiH3]:

23
positions, displacements, forces, work
C 0.624 0.366 -2.708 -0.026 0.022 0.027 3.865 -0.917 -3.811 0.112
N 1.106 0.180 -1.422 -0.031 0.042 -0.036 2.740 -0.767 0.949 0.076
C 2.572 -0.206 -1.316 0.051 0.060 -0.037 -3.305 -3.228 3.432 0.245
C 0.278 0.243 -0.395 -0.005 -0.007 -0.053 -2.941 1.054 1.688 0.041
O -0.959 0.565 -0.512 -0.059 0.022 -0.014 2.923 -0.943 -0.007 0.097
C 0.850 -0.004 1.013 0.030 0.004 -0.044 -2.874 1.541 0.639 0.054
C -0.332 0.222 2.084 -0.051 -0.028 0.008 2.762 1.022 -0.673 0.087
C -1.406 -0.718 1.745 0.049 -0.036 -0.064 -1.662 1.569 0.757 0.093
O -1.239 -1.897 1.850 0.041 -0.009 -0.019 0.436 -1.995 -0.175 -0.020
Si -3.139 -0.038 1.346 0.040 -0.019 0.035 -1.301 -0.160 -0.887 0.040
H 1.299 1.140 -3.238 0.032 0.053 0.002 -1.126 -1.061 0.592 0.046
H 0.741 -0.611 -3.316 0.047 -0.023 -0.017 -0.321 1.432 0.797 0.031
H -0.337 0.678 -2.717 0.039 -0.011 -0.031 -2.925 0.909 0.041 0.063
H 2.739 -1.208 -1.759 0.053 -0.014 0.071 -0.207 0.728 -0.322 0.022
H 2.744 -0.428 -0.199 -0.062 -0.003 0.049 0.114 0.781 -1.850 0.050
H 3.196 0.507 -1.688 0.026 0.005 0.017 1.527 2.003 -1.027 -0.016
H 1.652 0.670 1.214 -0.036 0.048 -0.042 0.705 0.219 0.180 0.011
H 1.084 -1.006 1.138 -0.058 0.042 0.005 1.025 -1.868 0.050 0.069
H -0.580 1.270 2.070 0.020 -0.020 0.034 -0.655 0.319 -0.441 0.017
H 0.014 0.093 3.119 -0.080 0.062 0.041 0.187 -0.637 -0.351 0.034
H -3.530 -0.664 0.006 0.040 -0.029 -0.028 0.074 0.288 0.907 0.015
H -3.245 1.454 1.187 -0.056 0.002 -0.039 0.208 -0.489 0.217 0.011
H -4.136 -0.461 2.448 -0.010 -0.018 0.085 0.751 0.201 -0.706 0.036

Sum of the work: 1.213 eV. Energy above the relaxed shape: 1.214 eV

CO/C(CC=O)=N\Cc1ccc(C(F)(F)F)cc1:

30
positions, displacements, forces, work
C 1.525 -0.271 2.963 -0.034 0.072 -0.003 3.884 -3.599 -1.718 0.193
O 0.559 0.088 2.094 0.093 -0.061 -0.095 -2.976 1.146 -1.666 0.094
C -0.721 -0.558 1.995 -0.040 0.011 -0.123 8.367 -2.497 3.953 0.424
C -0.707 -1.911 2.568 -0.005 0.058 -0.101 -1.587 -1.670 6.120 0.354
C -0.104 -2.952 1.736 -0.011 -0.035 0.077 1.723 -1.433 -2.120 0.066
O 0.843 -3.719 1.932 -0.033 -0.118 0.055 -1.618 1.385 0.734 0.035
N -1.624 -0.057 1.465 0.082 0.064 -0.056 -7.301 3.316 -3.774 0.088
C -1.629 1.275 0.874 -0.032 0.072 -0.034 4.198 -0.222 1.824 0.106
C -0.817 1.166 -0.421 0.085 0.048 0.005 -9.643 -3.576 0.742 0.494
C -1.416 0.462 -1.549 0.050 0.094 -0.090 -5.502 -1.349 6.357 0.487
C -0.875 0.339 -2.683 -0.051 0.084 0.002 3.686 -1.830 -5.723 0.177
C 0.436 0.877 -2.840 0.042 -0.021 0.045 0.094 -0.245 -2.301 0.047
C 1.187 0.781 -4.195 0.100 -0.035 0.015 -4.966 1.637 0.792 0.271
F 0.931 1.962 -4.902 0.054 0.046 0.048 0.277 -1.449 0.347 0.018
F 0.575 -0.230 -4.889 -0.096 -0.005 0.048 1.660 0.699 -0.062 0.083
F 2.445 0.704 -4.083 0.031 0.004 -0.013 2.164 -1.000 -0.318 -0.034
C 0.940 1.623 -1.865 -0.025 -0.030 0.002 2.164 2.533 1.062 0.064
C 0.208 1.814 -0.627 -0.109 0.059 0.015 10.207 4.378 -0.964 0.434
H 1.956 -1.361 2.677 0.093 -0.023 0.028 -0.896 2.071 0.745 0.055
H 2.402 0.363 2.751 0.032 0.007 -0.045 -0.537 0.074 0.458 0.019
H 1.286 -0.329 3.976 -0.021 0.023 -0.050 -0.628 0.373 1.691 0.031
H -0.131 -2.009 3.711 0.051 0.064 0.094 -1.608 0.619 -3.229 0.173
H -1.868 -2.153 2.844 -0.116 0.078 0.057 2.779 0.235 -0.975 0.180
H -0.503 -2.938 0.712 0.094 -0.004 0.035 -0.325 -0.142 -0.141 0.017
H -0.991 1.945 1.625 0.070 0.043 0.072 -1.564 -0.920 -1.665 0.134
H -2.621 1.603 0.782 -0.009 0.028 0.014 -1.132 0.497 -0.359 -0.010
H -2.429 -0.147 -1.412 -0.021 -0.012 -0.117 2.134 1.612 0.169 0.042
H -1.215 -0.381 -3.447 0.046 -0.051 0.033 -0.203 0.847 0.406 0.020
H 1.922 2.200 -2.057 0.009 0.055 -0.030 -1.647 -1.139 0.594 0.048
H 0.810 2.330 0.184 0.043 0.004 0.025 -1.207 -0.353 -0.981 0.039

Sum of the work: 4.149 eV. Energy above the relaxed shape: 4.092 eV